Relaxed molecules: calculated positions (Å); atoms in the order of the SMILES, hydrogens last

atom  x (Å)   y (Å)   z (Å)
C1    -0.541  2.350   0.193
N2    0.026   1.034   -0.030
C3    1.321   0.801   0.339
C4    2.095   -0.305  0.249
C5    1.739   -1.654  -0.240
Cl6   2.103   -1.906  -2.013
C7    -0.680  0.201   -0.975
C8    -1.671  -0.738  -0.332
C9    -1.571  -1.129  1.072
O10   -2.538  -0.162  0.643
H11   -0.448  2.984   -0.694
H12   -1.593  2.250   0.449
H13   -0.032  2.832   1.023
H14   1.780   1.665   0.804
H15   3.113   -0.178  0.587
H16   2.327   -2.416  0.259
H17   0.687   -1.896  -0.133
H18   0.027   -0.369  -1.577
H19   -1.225  0.852   -1.663
H20   -2.168  -1.415  -1.020
H21   -0.763  -0.722  1.667
H22   -1.987  -2.075  1.392

Bonds of each atom but hydrogen, with their lengths:
C1: N2 1.450, H11 1.094, H12 1.087, H13 1.086
N2: C1 1.450, C3 1.367, C7 1.444
C3: N2 1.367, C4 1.353, H14 1.083
C4: C3 1.353, C5 1.478, H15 1.080
C5: C4 1.478, Cl6 1.827, H16 1.084, H17 1.085
Cl6: C5 1.827
C7: N2 1.444, C8 1.509, H18 1.090, H19 1.093
C8: C7 1.509, C9 1.461, O10 1.426, H20 1.086
C9: C8 1.461, O10 1.433, H21 1.083, H22 1.082
O10: C8 1.426, C9 1.433

Double bond: C3=C4

C3=C4 Z: N2 and C5 on the same side

SMILES: CN(/C=C\CCl)C[C@H]1CO1

atom  x (Å)   y (Å)   z (Å)
C1    -4.004  0.849   -0.298
C2    -3.527  -0.390  -0.399
C3    -3.398  -1.338  0.751
C4    -1.956  -1.736  1.013
O5    -1.454  -2.429  -0.123
Si6   0.153   -2.589  -0.405
C7    0.990   -0.936  -0.412
C8    0.482   0.135   -1.168
C9    1.097   1.373   -1.171
C10   2.252   1.579   -0.410
O11   2.785   2.825   -0.477
C12   3.960   3.064   0.272
C13   2.778   0.539   0.350
C14   2.139   -0.701  0.342
H15   -4.068  1.501   -1.158
H16   -4.347  1.243   0.650
H17   -3.191  -0.758  -1.362
H18   -3.804  -0.881  1.656
H19   -3.967  -2.249  0.551
H20   -1.355  -0.843  1.206
H21   -1.899  -2.387  1.889
H22   0.229   -3.274  -1.706
H23   0.814   -3.407  0.640
H24   -0.416  0.001   -1.758
H25   0.706   2.197   -1.749
H26   3.783   2.919   1.340
H27   4.773   2.413   -0.052
H28   4.228   4.098   0.087
H29   3.665   0.677   0.950
H30   2.555   -1.497  0.948

Bonds of each atom but hydrogen, with their lengths:
C1: C2 1.331, H15 1.081, H16 1.082
C2: C1 1.331, C3 1.496, H17 1.084
C3: C2 1.496, C4 1.519, H18 1.092, H19 1.093
C4: C3 1.519, O5 1.422, H20 1.094, H21 1.093
O5: C4 1.422, Si6 1.639
Si6: O5 1.639, C7 1.853, H22 1.472, H23 1.483
C7: Si6 1.853, C8 1.406, C14 1.394
C8: C7 1.406, C9 1.382, H24 1.083
C9: C8 1.382, C10 1.398, H25 1.080
C10: C9 1.398, O11 1.357, C13 1.391
O11: C10 1.357, C12 1.414
C12: O11 1.414, H26 1.092, H27 1.091, H28 1.084
C13: C10 1.391, C14 1.395, H29 1.080
C14: C7 1.394, C13 1.395, H30 1.083

Double bond: C1=C2
Aromatic bonds: C7:C8, C7:C14, C8:C9, C9:C10, C10:C13, C13:C14

SMILES: C=CCCO[SiH2]c1ccc(OC)cc1

atom  x (Å)   y (Å)   z (Å)
C1    2.312   -2.718  -3.577
C2    1.842   -2.090  -2.296
C3    2.346   -2.504  -1.067
C4    1.889   -1.940  0.118
C5    0.916   -0.942  0.096
C6    0.468   -0.370  1.362
N7    -0.418  0.551   1.389
O8    -0.658  0.916   2.732
C9    -1.596  1.898   2.873
O10   -1.856  2.257   3.987
C11   -2.231  2.454   1.631
C12   -3.231  3.526   1.999
F13   -3.795  4.015   0.829
C14   0.405   -0.519  -1.135
C15   0.865   -1.089  -2.310
H16   3.334   -3.079  -3.484
H17   2.272   -2.007  -4.399
H18   1.682   -3.567  -3.842
H19   3.105   -3.275  -1.034
H20   2.292   -2.272  1.065
H21   0.899   -0.740  2.288
H22   -1.459  2.855   0.976
H23   -2.713  1.650   1.076
H24   -2.757  4.355   2.518
H25   -4.031  3.130   2.620
H26   -0.348  0.256   -1.160
H27   0.467   -0.751  -3.258

Bonds of each atom but hydrogen, with their lengths:
C1: C2 1.502, H16 1.088, H17 1.088, H18 1.090
C2: C1 1.502, C3 1.391, C15 1.399
C3: C2 1.391, C4 1.390, H19 1.082
C4: C3 1.390, C5 1.394, H20 1.081
C5: C4 1.394, C6 1.460, C14 1.398
C6: C5 1.460, N7 1.278, H21 1.086
N7: C6 1.278, O8 1.412
O8: N7 1.412, C9 1.365
C9: O8 1.365, O10 1.199, C11 1.502
O10: C9 1.199
C11: C9 1.502, C12 1.511, H22 1.089, H23 1.089
C12: C11 1.511, F13 1.388, H24 1.087, H25 1.087
F13: C12 1.388
C14: C5 1.398, C15 1.385, H26 1.081
C15: C2 1.399, C14 1.385, H27 1.082

Double bonds: C6=N7, C9=O10
Aromatic bonds: C2:C3, C2:C15, C3:C4, C4:C5, C5:C14, C14:C15

C6=N7 E: C5 and O8 on opposite sides

SMILES: Cc1ccc(/C=N/OC(=O)CCF)cc1

atom  x (Å)   y (Å)   z (Å)
F1    3.253   -0.581  0.840
C2    2.662   -0.623  -0.420
C3    1.272   -1.181  -0.322
C4    1.030   -2.528  0.390
C5    -0.291  -1.939  0.932
C6    0.282   -0.523  0.675
C7    -0.597  0.591   0.200
C8    -1.488  0.408   -0.860
C9    -2.285  1.453   -1.312
C10   -2.204  2.705   -0.710
C11   -1.321  2.902   0.345
C12   -0.525  1.852   0.793
H13   2.650   0.397   -0.807
H14   3.298   -1.242  -1.053
H15   0.832   -1.193  -1.323
H16   0.979   -3.425  -0.222
H17   1.755   -2.671  1.190
H18   -0.583  -2.179  1.951
H19   -1.123  -2.151  0.260
H20   0.844   -0.202  1.552
H21   -1.564  -0.560  -1.339
H22   -2.968  1.291   -2.134
H23   -2.822  3.519   -1.060
H24   -1.251  3.870   0.820
H25   0.162   2.009   1.614

Bonds of each atom but hydrogen, with their lengths:
F1: C2 1.392
C2: F1 1.392, C3 1.501, H13 1.091, H14 1.090
C3: C2 1.501, C4 1.543, C6 1.551, H15 1.094
C4: C3 1.543, C5 1.545, H16 1.087, H17 1.089
C5: C4 1.545, C6 1.549, H18 1.087, H19 1.090
C6: C3 1.551, C5 1.549, C7 1.496, H20 1.090
C7: C6 1.496, C8 1.397, C12 1.395
C8: C7 1.397, C9 1.390, H21 1.083
C9: C8 1.390, C10 1.392, H22 1.081
C10: C9 1.392, C11 1.390, H23 1.080
C11: C10 1.390, C12 1.392, H24 1.081
C12: C7 1.395, C11 1.392, H25 1.082

Aromatic bonds: C7:C8, C7:C12, C8:C9, C9:C10, C10:C11, C11:C12

SMILES: FC[C@H]1CC[C@@H]1c1ccccc1

atom  x (Å)   y (Å)   z (Å)
C1    -1.803  -1.054  1.882
O2    -0.994  -0.936  0.715
C3    -1.406  -0.124  -0.281
C4    -2.661  0.695   -0.104
O5    -2.925  1.450   -1.249
N6    -0.765  -0.011  -1.367
C7    0.469   -0.775  -1.529
C8    1.634   -0.083  -0.890
C9    2.321   -0.462  0.230
C10   3.365   0.441   0.573
C11   3.444   1.494   -0.293
S12   2.257   1.390   -1.522
H13   -2.767  -1.503  1.650
H14   -1.949  -0.089  2.363
H15   -1.254  -1.707  2.552
H16   -2.535  1.352   0.763
H17   -3.503  0.031   0.109
H18   -2.185  1.263   -1.847
H19   0.383   -1.769  -1.086
H20   0.639   -0.891  -2.597
H21   2.078   -1.355  0.784
H22   4.024   0.316   1.418
H23   4.133   2.321   -0.273

Bonds of each atom but hydrogen, with their lengths:
C1: O2 1.425, H13 1.088, H14 1.088, H15 1.085
O2: C1 1.425, C3 1.349
C3: O2 1.349, C4 1.509, N6 1.266
C4: C3 1.509, O5 1.397, H16 1.095, H17 1.093
O5: C4 1.397, H18 0.970
N6: C3 1.266, C7 1.460
C7: N6 1.460, C8 1.498, H19 1.092, H20 1.088
C8: C7 1.498, C9 1.367, S12 1.720
C9: C8 1.367, C10 1.422, H21 1.079
C10: C9 1.422, C11 1.366, H22 1.079
C11: C10 1.366, S12 1.712, H23 1.077
S12: C8 1.720, C11 1.712

Double bond: C3=N6
Aromatic bonds: C8:C9, C8:S12, C9:C10, C10:C11, C11:S12

C3=N6 Z: O2 and C7 on the same side

SMILES: CO/C(CO)=N\Cc1cccs1

atom  x (Å)   y (Å)   z (Å)
C1    1.926   -0.525  -0.087
C2    0.976   0.647   -0.239
C3    0.628   0.943   -1.689
O4    1.310   0.778   -2.657
O5    -0.628  1.448   -1.758
C6    -1.195  1.540   -0.438
C7    -0.406  0.543   0.410
C8    -1.003  -0.830  0.291
C9    -1.001  -1.766  1.410
O10   -2.185  -1.038  1.065
H11   2.195   -0.669  0.959
H12   1.482   -1.447  -0.457
H13   2.832   -0.340  -0.659
H14   1.457   1.557   0.133
H15   -2.251  1.297   -0.514
H16   -1.078  2.562   -0.079
H17   -0.405  0.832   1.460
H18   -1.065  -1.239  -0.715
H19   -1.049  -2.830  1.223
H20   -0.539  -1.465  2.343

Bonds of each atom but hydrogen, with their lengths:
C1: C2 1.516, H11 1.090, H12 1.088, H13 1.087
C2: C1 1.516, C3 1.520, C7 1.530, H14 1.094
C3: C2 1.520, O4 1.196, O5 1.355
O4: C3 1.196
O5: C3 1.355, C6 1.440
C6: O5 1.440, C7 1.528, H15 1.086, H16 1.090
C7: C2 1.530, C6 1.528, C8 1.502, H17 1.089
C8: C7 1.502, C9 1.459, O10 1.428, H18 1.088
C9: C8 1.459, O10 1.432, H19 1.081, H20 1.084
O10: C8 1.428, C9 1.432

Double bond: C3=O4

SMILES: C[C@H]1C(=O)OC[C@H]1[C@H]1CO1

atom  x (Å)   y (Å)   z (Å)
C1    -1.377  1.361   -1.093
Si2   -0.206  1.392   0.360
C3    0.406   3.133   0.655
C4    -1.055  0.735   1.883
C5    1.298   0.321   -0.062
C6    0.975   -1.131  -0.086
O7    1.070   -1.661  1.164
C8    0.593   -1.825  -1.177
Si9   0.131   -3.602  -1.226
H10   -2.277  1.940   -0.880
H11   -1.681  0.340   -1.327
H12   -0.911  1.786   -1.984
H13   -0.425  3.809   0.860
H14   0.940   3.518   -0.214
H15   1.084   3.170   1.509
H16   -0.381  0.723   2.739
H17   -1.919  1.352   2.137
H18   -1.404  -0.286  1.723
H19   1.667   0.635   -1.039
H20   2.083   0.503   0.674
H21   0.818   -2.590  1.132
H22   0.574   -1.256  -2.099
H23   -1.249  -3.806  -1.711
H24   0.210   -4.167  0.145
H25   1.035   -4.393  -2.085

Bonds of each atom but hydrogen, with their lengths:
C1: Si2 1.866, H10 1.091, H11 1.091, H12 1.092
Si2: C1 1.866, C3 1.869, C4 1.863, C5 1.894
C3: Si2 1.869, H13 1.091, H14 1.090, H15 1.091
C4: Si2 1.863, H16 1.090, H17 1.092, H18 1.091
C5: Si2 1.894, C6 1.488, H19 1.091, H20 1.091
C6: C5 1.488, O7 1.361, C8 1.348
O7: C6 1.361, H21 0.963
C8: C6 1.348, Si9 1.837, H22 1.084
Si9: C8 1.837, H23 1.477, H24 1.485, H25 1.477

Double bond: C6=C8

C6=C8 Z: O7 and Si9 on the same side

SMILES: C[Si](C)(C)C/C(O)=C/[SiH3]

atom  x (Å)   y (Å)   z (Å)
C1    -1.257  1.813   -1.959
S2    -1.367  1.638   -0.170
O3    -0.205  2.347   0.403
C4    -1.088  -0.111  -0.162
C5    -0.109  -0.786  0.458
C6    0.995   -0.192  1.206
N7    1.977   -0.838  1.722
N8    1.919   -2.252  1.481
O9    2.471   -2.647  0.476
O10   1.382   -2.918  2.340
H11   -2.019  1.200   -2.435
H12   -1.438  2.865   -2.168
H13   -0.257  1.525   -2.273
H14   -1.877  -0.652  -0.672
H15   -0.142  -1.867  0.396
H16   1.014   0.877   1.355

Bonds of each atom but hydrogen, with their lengths:
C1: S2 1.801, H11 1.088, H12 1.088, H13 1.087
S2: C1 1.801, O3 1.477, C4 1.771
O3: S2 1.477
C4: S2 1.771, C5 1.341, H14 1.084
C5: C4 1.341, C6 1.460, H15 1.083
C6: C5 1.460, N7 1.284, H16 1.080
N7: C6 1.284, N8 1.436
N8: N7 1.436, O9 1.213, O10 1.212
O9: N8 1.213
O10: N8 1.212

Double bonds: S2=O3, C4=C5, C6=N7, N8=O9

C4=C5 Z: S2 and C6 on the same side
C6=N7 Z: C5 and N8 on the same side

SMILES: C[S@](=O)/C=C\C=N/[N+](=O)[O-]